**Electron affinities of radicals (computed, isolated molecules, 298.15 K, ±0.4 kcal/mol)**

{"radical": "C[C](C#N)C1CC1", "anion": "C[C-](C#N)C1CC1", "electron_affinity_kcal_per_mol": 27.6}
{"radical": "[NH]CCON=O", "anion": "[NH-]CCON=O", "electron_affinity_kcal_per_mol": 28.6}
{"radical": "N[C](S)C(=O)OCCO", "anion": "N[C-](S)C(=O)OCCO", "electron_affinity_kcal_per_mol": 37.8}
{"radical": "NC(S)C(=O)OCC[O]", "anion": "NC(S)C(=O)OCC[O-]", "electron_affinity_kcal_per_mol": 52.6}
{"radical": "CP(C)C([O])CO", "anion": "CP(C)C([O-])CO", "electron_affinity_kcal_per_mol": 55.4}
{"radical": "C=C(C)[N]C(N)=S", "anion": "C=C(C)[N-]C(N)=S", "electron_affinity_kcal_per_mol": 58.7}
{"radical": "[N-]=[N+]=NC(=O)C=CC[O]", "anion": "[N-]=[N+]=NC(=O)C=CC[O-]", "electron_affinity_kcal_per_mol": 59.9}
{"radical": "CP(C)C(O)C[O]", "anion": "CP(C)C(O)C[O-]", "electron_affinity_kcal_per_mol": 61.8}
{"radical": "[NH]C(=O)c1nc[nH]n1", "anion": "[NH-]C(=O)c1nc[nH]n1", "electron_affinity_kcal_per_mol": 66.0}
{"radical": "C=C(C)NC([NH])=S", "anion": "C=C(C)NC([NH-])=S", "electron_affinity_kcal_per_mol": 68.4}
{"radical": "NC([S])C(=O)OCCO", "anion": "NC([S-])C(=O)OCCO", "electron_affinity_kcal_per_mol": 69.3}
{"radical": "NC(=O)C1=N[N]C=N1", "anion": "NC(=O)c1nc[n-]n1", "electron_affinity_kcal_per_mol": 90.9}